**Deprotonation enthalpies of CC(C)(C)c1c[nH]c2cc(O)ccc12 (calculated, isolated molecules, 298.15 K, from a machine-learned potential, ±2 kJ/mol)**

ion formed: atom | deprotonation enthalpy (kJ/mol)
- CC(C)(C)c1c[n-]c2cc(O)ccc12: N | 1459
- CC(C)(C)c1c[nH]c2cc([O-])ccc12: O | 1463